**Vibrations (computed, isolated molecules, harmonic)**

CC(C)c1c(F)c(/C=N\O)cc2nsnc12, C10H10FN3OS:

Harmonic vibrations (cm^-1): 17, 57, 90, 103, 127, 153, 171, 227, 241, 251, 260, 294, 314, 358, 391, 401, 433, 444, 451, 519, 556, 572, 612, 626, 694, 724, 786, 802, 807, 860, 879, 900, 905, 929, 934, 939, 973, 978, 995, 1142, 1146, 1161, 1203, 1230, 1290, 1327, 1358, 1360, 1374, 1383, 1402, 1416, 1421, 1472, 1494, 1505, 1507, 1511, 1523, 1576, 1654, 1682, 3039, 3041, 3082, 3113, 3116, 3130, 3135, 3218, 3285, 3836
Zero-point energy: 5.263 eV
Entropy at 298.15 K (vibrations below 60 cm^-1 counted as 60): 502.7 J/(mol K)
Rotational constants (GHz): 0.642, 0.390, 0.256

CS/C=C/[C@@H]1C[C@@H]1NC(C)=O, C8H13NOS:

Harmonic vibrations (cm^-1): 30, 40, 57, 86, 98, 108, 147, 164, 175, 259, 296, 338, 365, 388, 419, 454, 587, 610, 683, 738, 801, 818, 833, 845, 878, 960, 975, 988, 992, 1005, 1048, 1057, 1061, 1080, 1129, 1147, 1193, 1254, 1259, 1295, 1325, 1361, 1384, 1397, 1413, 1477, 1478, 1494, 1494, 1498, 1546, 1653, 1743, 3050, 3051, 3128, 3135, 3142, 3144, 3151, 3152, 3154, 3160, 3183, 3233, 3660
Zero-point energy: 5.410 eV
Entropy at 298.15 K (vibrations below 60 cm^-1 counted as 60): 484.1 J/(mol K)
Rotational constants (GHz): 1.193, 0.662, 0.493

CS/C=C\[C@@H]1C[C@@H]1NC(C)=O, C8H13NOS:

Harmonic vibrations (cm^-1): 15, 25, 38, 52, 82, 103, 132, 158, 199, 253, 283, 367, 386, 438, 477, 537, 622, 630, 646, 703, 747, 767, 823, 843, 902, 935, 962, 978, 1002, 1008, 1034, 1056, 1059, 1065, 1122, 1136, 1182, 1216, 1252, 1299, 1335, 1361, 1399, 1404, 1418, 1480, 1481, 1492, 1492, 1495, 1543, 1640, 1752, 3053, 3057, 3142, 3143, 3145, 3146, 3152, 3154, 3161, 3166, 3185, 3249, 3619
Zero-point energy: 5.406 eV
Entropy at 298.15 K (vibrations below 60 cm^-1 counted as 60): 487.1 J/(mol K)
Rotational constants (GHz): 1.496, 0.537, 0.440